## Bond dissociation enthalpies (computed, isolated molecules, 298.15 K, ±0.5 kcal/mol)

### CC(=O)NCCCCNC(C)=O

| bond | radicals formed | bond dissociation enthalpy (kcal/mol) |
| --- | --- | --- |
| C-C | [CH3] + CC(=O)NCCCCN[C]=O | 89.7 |
| C-N | C[C]=O + CC(=O)NCCCC[NH] | 98.0 |
| C-N | CC([NH])=O + [CH2]CCCNC(C)=O | 99.5 |
| C-C | [CH2]NC(C)=O + [CH2]CCNC(C)=O | 86.9 |
| C-C | [CH2]CNC(C)=O + [CH2]CNC(C)=O | 94.3 |
| C-H | [CH2]C(=O)NCCCCNC(C)=O + [H] | 98.5 |
| N-H | CC(=O)[N]CCCCNC(C)=O + [H] | 109.2 |
| C-H | CC(=O)N[CH]CCCNC(C)=O + [H] | 94.3 |
| C-H | CC(=O)NC[CH]CCNC(C)=O + [H] | 98.6 |

### CC(=O)NCCCC[N+](=O)[O-]

| bond | radicals formed | bond dissociation enthalpy (kcal/mol) |
| --- | --- | --- |
| C-C | [CH3] + O=[C]NCCCC[N+](=O)[O-] | 88.2 |
| C-N | C[C]=O + [NH]CCCC[N+](=O)[O-] | 96.7 |
| C-N | CC([NH])=O + [CH2]CCC[N+](=O)[O-] | 96.9 |
| C-C | [CH2]NC(C)=O + [CH2]CC[N+](=O)[O-] | 84.9 |
| C-C | [CH2]CNC(C)=O + [CH2]C[N+](=O)[O-] | 92.7 |
| C-C | [CH2]CCNC(C)=O + [CH2][N+](=O)[O-] | 92.0 |
| C-H | [CH2]C(=O)NCCCC[N+](=O)[O-] + [H] | 98.4 |
| N-H | CC(=O)[N]CCCC[N+](=O)[O-] + [H] | 106.7 |
| C-H | CC(=O)N[CH]CCC[N+](=O)[O-] + [H] | 95.4 |
| C-H | CC(=O)NC[CH]CC[N+](=O)[O-] + [H] | 99.2 |
| C-H | CC(=O)NCC[CH]C[N+](=O)[O-] + [H] | 98.8 |
| C-H | CC(=O)NCCC[CH][N+](=O)[O-] + [H] | 95.3 |
| C-N | [CH2]CCCNC(C)=O + O=[N+][O-] | 63.4 |